Calculated tautomers (gas phase, 298.15 K, from a machine-learned potential, ±1.9 kJ/mol):

| tautomer A | tautomer B | ΔH (A to B) (kJ/mol) | ΔG (A to B) (kJ/mol) | B at equilibrium (%) |
| --- | --- | --- | --- | --- |
| C=C(O)C(C)(C)CCC | CCCC(C)(C)C(C)=O | -46.8 | -49.3 | >99 |
| C=C(O)NC(C)(C)CCC | CCCC(C)(C)NC(C)=O | -109.8 | -112.9 | >99 |
| CCCC(C)(C)N=C(C)O | CCCC(C)(C)NC(C)=O | -65.4 | -68.6 | >99 |
| CN(C)C(C)(C)C=C(O)O | CN(C)C(C)(C)CC(=O)O | -83.0 | -82.8 | >99 |
| CN(C)C(C)(C)C=CO | CN(C)C(C)(C)CC=O | -35.9 | -36.0 | >99 |
| CN(C)CC(C)(C)C(=N)O | CN(C)CC(C)(C)C(N)=O | -43.9 | -46.2 | >99 |
| COC(=O)C(C)(C)C=CO | COC(=O)C(C)(C)CC=O | -42.2 | -40.7 | >99 |
| COC(=O)C(C)(C)CN=C(C)O | COC(=O)C(C)(C)CNC(C)=O | -55.6 | -61.5 | >99 |
| C=C(O)NCC(C)(C)C(=O)OC | COC(=O)C(C)(C)CNC(C)=O | -114.5 | -118.1 | >99 |
| COC(O)=CC(C)(C)C(=O)O | COC(=O)CC(C)(C)C(=O)O | -104.0 | -105.6 | >99 |